Conformers (calculated, isolated molecules, atoms numbered as in the SMILES, hydrogens last, machine-learned potential, ±0.004 eV):

C/C(=C\OC(F)(F)F)c1ccco1:

conformer: shape | relative energy (eV)
- 1: C2-C3-O4-C5 -180°; C3-O4-C5-F6 61°; C1-C2-C9-C10 0° | 0.000
- 2: C2-C3-O4-C5 -161°; C3-O4-C5-F6 61°; C1-C2-C9-C10 1° | 0.002
- 3: C2-C3-O4-C5 174°; C3-O4-C5-F6 -60°; C1-C2-C9-C10 179° | 0.095

C/C(=C/OC(F)(F)F)c1ccncc1:

- 1: C2-C3-O4-C5 -170°; C3-O4-C5-F6 178°; C1-C2-C9-C10 -28° | 0.000
- 2: C2-C3-O4-C5 161°; C3-O4-C5-F6 179°; C1-C2-C9-C10 -147° | 0.000
- 3: C2-C3-O4-C5 -169°; C3-O4-C5-F6 -60°; C1-C2-C9-C10 25° | 0.004
- 4: C2-C3-O4-C5 -1°; C3-O4-C5-F6 -180°; C1-C2-C9-C10 87° | 0.290

C/C(=C\Oc1ccccc1)C1CCC1:

- 1: C2-C3-O4-C5 -142°; C3-O4-C5-C6 -160°; C1-C2-C11-C12 169° | 0.000
- 2: C2-C3-O4-C5 -148°; C3-O4-C5-C6 24°; C1-C2-C11-C12 166° | 0.001
- 3: C2-C3-O4-C5 145°; C3-O4-C5-C6 155°; C1-C2-C11-C12 -57° | 0.011
- 4: C2-C3-O4-C5 144°; C3-O4-C5-C6 158°; C1-C2-C11-C12 57° | 0.013

C/C(=C/Oc1ccccc1)CCO:

- 1: C2-C3-O4-C5 146°; C3-O4-C5-C6 -24°; C1-C2-C11-C12 -82°; C2-C11-C12-O13 -69°; C11-C12-O13-H27 39° | 0.000
- 2: C2-C3-O4-C5 -137°; C3-O4-C5-C6 -164°; C1-C2-C11-C12 -177°; C2-C11-C12-O13 -72°; C11-C12-O13-H27 74° | 0.016
- 3: C2-C3-O4-C5 146°; C3-O4-C5-C6 -21°; C1-C2-C11-C12 106°; C2-C11-C12-O13 -57°; C11-C12-O13-H27 70° | 0.036
- 4: C2-C3-O4-C5 142°; C3-O4-C5-C6 160°; C1-C2-C11-C12 92°; C2-C11-C12-O13 -177°; C11-C12-O13-H27 -65° | 0.042
- 5: C2-C3-O4-C5 138°; C3-O4-C5-C6 -23°; C1-C2-C11-C12 96°; C2-C11-C12-O13 -176°; C11-C12-O13-H27 -65° | 0.043

C/C(=C\Oc1ccccc1)CCO:

- 1: C2-C3-O4-C5 148°; C3-O4-C5-C6 156°; C1-C2-C11-C12 73°; C2-C11-C12-O13 64°; C11-C12-O13-H27 -49° | 0.000
- 2: C2-C3-O4-C5 -148°; C3-O4-C5-C6 -159°; C1-C2-C11-C12 72°; C2-C11-C12-O13 61°; C11-C12-O13-H27 -49° | 0.001
- 3: C2-C3-O4-C5 135°; C3-O4-C5-C6 -23°; C1-C2-C11-C12 -68°; C2-C11-C12-O13 -63°; C11-C12-O13-H27 180° | 0.062
- 4: C2-C3-O4-C5 -139°; C3-O4-C5-C6 -161°; C1-C2-C11-C12 -177°; C2-C11-C12-O13 -67°; C11-C12-O13-H27 -172° | 0.087

C/C(=C/Oc1ccccc1)[Si](C)(C)C:

- 1: C2-C3-O4-C5 -142°; C3-O4-C5-C6 23°; C1-C2-Si11-C12 114° | 0.000
- 2: C2-C3-O4-C5 -142°; C3-O4-C5-C6 -158°; C1-C2-Si11-C12 162° | 0.039
- 3: C2-C3-O4-C5 149°; C3-O4-C5-C6 157°; C1-C2-Si11-C12 76° | 0.039